# Calculated tautomeric equilibria (isolated molecules, 298.15 K, from a machine-learned potential, ±0.6 kcal/mol)

tautomer A,tautomer B,ΔH (A to B) (kcal/mol),ΔG (A to B) (kcal/mol),B at equilibrium (%)
C=Cc1cccc(N=C(O)CC(C)C)c1,C=Cc1cccc(NC(=O)CC(C)C)c1,-11.1,-11.0,>99
C=Cc1cccc(NC(O)=CC(C)C)c1,C=Cc1cccc(NC(=O)CC(C)C)c1,-24.6,-24.5,>99
C=Cc1cccc(N=C(O)CC(F)(F)F)c1,C=Cc1cccc(NC(=O)CC(F)(F)F)c1,-11.3,-11.3,>99
C=Cc1cccc(NC(O)=CC(F)(F)F)c1,C=Cc1cccc(NC(=O)CC(F)(F)F)c1,-20.3,-20.3,>99
C=Cc1cccc(N=C(O)CC)c1,C=Cc1cccc(NC(=O)CC)c1,-10.8,-11.3,>99
C=Cc1cccc(NC(O)=CC)c1,C=Cc1cccc(NC(=O)CC)c1,-23.7,-24.0,>99
C=Cc1cccc(N=C(O)CCC)c1,C=Cc1cccc(NC(=O)CCC)c1,-11.3,-11.3,>99
C=Cc1cccc(NC(O)=CCC)c1,C=Cc1cccc(NC(=O)CCC)c1,-23.9,-23.7,>99
C=Cc1cccc(N=C(O)CCN)c1,C=Cc1cccc(NC(=O)CCN)c1,-12.2,-12.4,>99
C=Cc1cccc(NC(O)=CCN)c1,C=Cc1cccc(NC(=O)CCN)c1,-22.1,-22.3,>99
C=Cc1cccc(NC(O)=CCO)c1,C=Cc1cccc(NC(=O)CCO)c1,-23.2,-23.3,>99
C=Cc1cccc(N=C(O)CCO)c1,C=Cc1cccc(NC(=O)CCO)c1,-10.4,-10.6,>99
C=Cc1cccc(NC(O)=CCl)c1,C=Cc1cccc(NC(=O)CCl)c1,-23.2,-23.3,>99
C=Cc1cccc(N=C(O)CCl)c1,C=Cc1cccc(NC(=O)CCl)c1,-13.0,-13.5,>99
C=Cc1cccc(N=C(O)CN(C)C)c1,C=Cc1cccc(NC(=O)CN(C)C)c1,-13.4,-13.5,>99
C=Cc1cccc(NC(O)=CN(C)C)c1,C=Cc1cccc(NC(=O)CN(C)C)c1,-23.2,-22.8,>99
C=Cc1cccc(N=C(O)CN)c1,C=Cc1cccc(NC(=O)CN)c1,-13.3,-12.8,>99
C=Cc1cccc(NC(O)=CN)c1,C=Cc1cccc(NC(=O)CN)c1,-24.0,-23.7,>99
C=Cc1cccc(NC(O)C=N)c1,C=Cc1cccc(NC(=O)CN)c1,-22.1,-22.2,>99
C=Cc1cccc(NC(=O)CNC(=C)O)c1,C=Cc1cccc(NC(=O)CNC(C)=O)c1,-24.7,-25.3,>99
C=Cc1cccc(NC(O)=CNC(C)=O)c1,C=Cc1cccc(NC(=O)CNC(C)=O)c1,-21.8,-22.3,>99
C=Cc1cccc(N=C(O)CN=C(C)O)c1,C=Cc1cccc(NC(=O)CNC(C)=O)c1,-25.7,-26.4,>99
C=Cc1cccc(N=C(O)CNC(C)=O)c1,C=Cc1cccc(NC(=O)CNC(C)=O)c1,-12.5,-12.7,>99
C=Cc1cccc(N=C(O)COC)c1,C=Cc1cccc(NC(=O)COC)c1,-14.8,-15.3,>99
C=Cc1cccc(NC(O)=COC)c1,C=Cc1cccc(NC(=O)COC)c1,-25.8,-25.9,>99
C=Cc1cccc(N=C(O)CS)c1,C=Cc1cccc(NC(=O)CS)c1,-11.7,-11.9,>99
C=Cc1cccc(NC(O)C=S)c1,C=Cc1cccc(NC(=O)CS)c1,-28.1,-28.4,>99
C=Cc1cccc(NC(O)=CS)c1,C=Cc1cccc(NC(=O)CS)c1,-22.5,-22.6,>99